Calculated bonds broken and formed (gas phase, 298.15 K, bond dissociation enthalpies in kJ/mol, ±1.9 kJ/mol)

C=CCC(C)(C)CO + methane (C) → 1-butene (C=CCC) + CC(C)CO
Broken: C-C in C=CCC(C)(C)CO 305.3, C-H in methane (C) 438.0
Formed: C-C in 1-butene (C=CCC) 313.6, C-H in CC(C)CO 406.3
ΔH = 743.3 - 719.9 = 23.4 kJ/mol

Fc1cscn1 + ammonia (N) → Nc1cscn1 + hydrogen fluoride (F)
Broken: C-F in Fc1cscn1 531.9, N-H in ammonia (N) 448.6
Formed: C-N in Nc1cscn1 448.4, F-H in hydrogen fluoride (F) 570.3
ΔH = 980.5 - 1018.7 = -38.2 kJ/mol

C=CC=CCCN + hydrogen bromide (Br) → C=CC=CBr + ethylamine (CCN)
Broken: C-C in C=CC=CCCN 429.4, Br-H in hydrogen bromide (Br) 364.7
Formed: C-Br in C=CC=CBr 339.7, C-H in ethylamine (CCN) 425.7
ΔH = 794.1 - 765.4 = 28.7 kJ/mol